Conformers, calculated (gas phase, atoms numbered as in the SMILES, hydrogens last, from a machine-learned potential, ±0.4 kJ/mol):

**C[C@H]1OC[C@H](CC(O)O)[C@H]2N[C@H](Cl)[C@H](O)[C@@H]21**

| conformer | shape | relative energy (kJ/mol) |
| --- | --- | --- |
| 1 | C4-C5-C6-C7 180°; C5-C6-C7-O8 -44°; C6-C7-O8-H27 -176°; C6-C7-O9-H28 -62°; C12-C14-O15-H33 44°; C1 on C2 equatorial; C6 on C5 equatorial; N11 on C10 equatorial; C14 on C16 equatorial; hydrogen bond O9-H···N11 1.91 Å | 0.00 |
| 2 | C4-C5-C6-C7 148°; C5-C6-C7-O8 64°; C6-C7-O8-H27 -48°; C6-C7-O9-H28 175°; C12-C14-O15-H33 51°; C1 on C2 equatorial; C6 on C5 equatorial; N11 on C10 equatorial; C14 on C16 equatorial; hydrogen bond O8-H···N11 1.99 Å | 7.36 |
| 3 | C4-C5-C6-C7 -177°; C5-C6-C7-O8 -170°; C6-C7-O8-H27 -172°; C6-C7-O9-H28 -62°; C12-C14-O15-H33 43°; C1 on C2 equatorial; C6 on C5 equatorial; N11 on C10 equatorial; C14 on C16 equatorial | 11.86 |

**C[C@H]1OC[C@@H](CC(O)O)[C@H]2N[C@H](Cl)[C@H](O)[C@H]21**

| conformer | shape | relative energy (kJ/mol) |
| --- | --- | --- |
| 1 | C4-C5-C6-C7 -177°; C5-C6-C7-O8 -179°; C6-C7-O8-H27 -55°; C6-C7-O9-H28 179°; C12-C14-O15-H33 -46° | 0.00 |
| 2 | C4-C5-C6-C7 -62°; C5-C6-C7-O8 -178°; C6-C7-O8-H27 -177°; C6-C7-O9-H28 -60°; C12-C14-O15-H33 -47° | 1.80 |
| 3 | C4-C5-C6-C7 179°; C5-C6-C7-O8 -83°; C6-C7-O8-H27 -73°; C6-C7-O9-H28 -177°; C12-C14-O15-H33 -46° | 2.72 |
| 4 | C4-C5-C6-C7 -70°; C5-C6-C7-O8 -167°; C6-C7-O8-H27 -59°; C6-C7-O9-H28 -180°; C12-C14-O15-H33 -47° | 5.64 |
| 5 | C4-C5-C6-C7 -177°; C5-C6-C7-O8 59°; C6-C7-O8-H27 180°; C6-C7-O9-H28 -56°; C12-C14-O15-H33 66° | 13.23 |

**O=C(Nc1ccnnc1)[C@H]1O[C@H]2CCSC[C@@H]21**

| conformer | shape | relative energy (kJ/mol) |
| --- | --- | --- |
| 1 | O1-C2-N3-C4 -1°; C2-N3-C4-C5 1°; O1-C2-C10-O11 177°; O11 on C12 equatorial; C10 on C17 equatorial; hydrogen bond N3-H···O11 2.08 Å | 0.00 |
| 2 | O1-C2-N3-C4 -1°; C2-N3-C4-C5 -176°; O1-C2-C10-O11 178°; O11 on C12 equatorial; C10 on C17 equatorial; hydrogen bond N3-H···O11 2.07 Å | 5.71 |
| 3 | O1-C2-N3-C4 -3°; C2-N3-C4-C5 -174°; O1-C2-C10-O11 178°; O11 on C12 equatorial; C10 on C17 equatorial; hydrogen bond N3-H···O11 2.07 Å | 5.79 |
| 4 | O1-C2-N3-C4 -1°; C2-N3-C4-C5 1°; O1-C2-C10-O11 178°; hydrogen bond N3-H···O11 2.07 Å | 11.77 |

**O=C(Nc1ccnnc1)[C@H]1O[C@@H]2CCSC[C@H]21**

| conformer | shape | relative energy (kJ/mol) |
| --- | --- | --- |
| 1 | O1-C2-N3-C4 0°; C2-N3-C4-C5 1°; O1-C2-C10-O11 -168°; O11 on C12 equatorial; C10 on C17 equatorial; hydrogen bond N3-H···O11 2.09 Å | 0.00 |
| 2 | O1-C2-N3-C4 -1°; C2-N3-C4-C5 -176°; O1-C2-C10-O11 -168°; O11 on C12 equatorial; C10 on C17 equatorial; hydrogen bond N3-H···O11 2.09 Å | 5.65 |
| 3 | O1-C2-N3-C4 -1°; C2-N3-C4-C5 2°; O1-C2-C10-O11 -170°; hydrogen bond N3-H···O11 2.09 Å | 10.64 |
| 4 | O1-C2-N3-C4 -3°; C2-N3-C4-C5 -174°; O1-C2-C10-O11 -170°; hydrogen bond N3-H···O11 2.07 Å | 16.24 |

**O=C(Nc1ccnnc1)[C@H]1O[C@@H]2CCSC[C@@H]21**

| conformer | shape | relative energy (kJ/mol) |
| --- | --- | --- |
| 1 | O1-C2-N3-C4 -2°; C2-N3-C4-C5 3°; O1-C2-C10-O11 -175°; hydrogen bond N3-H···O11 2.08 Å | 0.00 |
| 2 | O1-C2-N3-C4 -1°; C2-N3-C4-C5 2°; O1-C2-C10-O11 -177°; hydrogen bond N3-H···O11 2.07 Å | 3.52 |
| 3 | O1-C2-N3-C4 -2°; C2-N3-C4-C5 -176°; O1-C2-C10-O11 -174°; hydrogen bond N3-H···O11 2.07 Å | 5.72 |
| 4 | O1-C2-N3-C4 -2°; C2-N3-C4-C5 -177°; O1-C2-C10-O11 -177°; hydrogen bond N3-H···O11 2.07 Å | 10.15 |

**CSC#CCC(C)(C)C**

| conformer | shape | relative energy (kJ/mol) |
| --- | --- | --- |
| 1 | C4-C5-C6-C7 59° | 0.00 |
| 2 | C4-C5-C6-C7 -180° | 0.53 |
| 3 | C4-C5-C6-C7 -61° | 1.40 |